## Reaction enthalpies from bond strengths, calculated (gas phase, 298.15 K, bond dissociation enthalpies in kcal/mol, ±0.5 kcal/mol)

O=[N+]([O-])CC=CF + O -> O=[N+]([O-])CC=CO + F; broken C-F in O=[N+]([O-])CC=CF 124.0, O-H in O 118.6; formed C-O in O=[N+]([O-])CC=CO 113.0, F-H in F 136.3; ΔH 242.6 - 249.3 = -6.7 kcal/mol

O=[N+]([O-])CC=CO + CCl -> C + O=[N+]([O-])C(Cl)C=CO; broken H-C in O=[N+]([O-])CC=CO 84.9, C-Cl in CCl 83.6; formed H-C in C 104.7, C-Cl in O=[N+]([O-])C(Cl)C=CO 63.6; ΔH 168.5 - 168.3 = 0.2 kcal/mol

O=[N+]([O-])c1ccc(CC=CCO)cc1 + C -> CO + CC=CCc1ccc([N+](=O)[O-])cc1; broken O-C in O=[N+]([O-])c1ccc(CC=CCO)cc1 79.2, C-H in C 104.7; formed O-C in CO 91.8, C-H in CC=CCc1ccc([N+](=O)[O-])cc1 87.5; ΔH 183.9 - 179.3 = 4.6 kcal/mol

O=[N+]([O-])c1ccc(CC=CF)cc1 + ClCl -> FC=CCl + O=[N+]([O-])c1ccc(CCl)cc1; broken C-C in O=[N+]([O-])c1ccc(CC=CF)cc1 91.6, Cl-Cl in ClCl 57.8; formed C-Cl in FC=CCl 95.6, C-Cl in O=[N+]([O-])c1ccc(CCl)cc1 70.1; ΔH 149.4 - 165.7 = -16.3 kcal/mol